**Tautomers (computed, isolated molecules, 298.15 K, ±0.03 eV)**

tautomer A: tautomer B | ΔH (A to B) (eV) | ΔG (A to B) (eV) | B at equilibrium (%)
O=Cc1cccc(C(=O)NCBr)c1: O=Cc1cccc(C(O)=NCBr)c1 | 0.496 | 0.503 | <1
O=Cc1cccc(C(=O)NCC(F)(F)F)c1: O=Cc1cccc(C(O)=NCC(F)(F)F)c1 | 0.583 | 0.581 | <1
O=Cc1cccc(C(=O)NCC2CC2)c1: O=Cc1cccc(C(O)=NCC2CC2)c1 | 0.579 | 0.587 | <1
O=Cc1cccc(C(=O)NCCO)c1: O=Cc1cccc(C(O)=NCCO)c1 | 0.502 | 0.511 | <1
O=Cc1cccc(C(=O)NCCl)c1: O=Cc1cccc(C(O)=NCCl)c1 | 0.506 | 0.515 | <1
O=Cc1cccc(C(=O)NC[N+](=O)[O-])c1: O=Cc1cccc(C(=O)NC=[N+]([O-])O)c1 | 0.437 | 0.423 | <1
O=Cc1cccc(C(=O)NC[N+](=O)[O-])c1: O=Cc1cccc(C(O)=NC[N+](=O)[O-])c1 | 0.547 | 0.573 | <1
O=Cc1cccc(C(=O)NC[N+](=O)[O-])c1: O=Cc1cccc(C(O)=NC=[N+]([O-])O)c1 | 0.683 | 0.709 | <1
C#CCOC(=O)c1cccc(C(C)=O)c1: C#CCOC(=O)c1cccc(C(=C)O)c1 | 0.530 | 0.543 | <1
C#CCOC(=O)c1cccc(NC(C)=O)c1: C#CCOC(=O)c1cccc(NC(=C)O)c1 | 1.055 | 1.084 | <1
C#CCOC(=O)c1cccc(NC(C)=O)c1: C#CCOC(=O)c1cccc(N=C(C)O)c1 | 0.433 | 0.457 | <1